## Computed geometry (isolated molecules, Å, at the energy minimum)

### O=C(C[C@H](c1nnno1)[C@]1(Cl)CCNCO1)c1nnc[nH]1, C10H12ClN7O3

Rotational constants (GHz): 0.405, 0.198, 0.151

33
O=C(C[C@H](c1nnno1)[C@]1(Cl)CCNCO1)c1nnc[nH]1
O -0.63 2.91 0.11
C -0.23 2.12 -0.73
C -0.07 0.65 -0.49
C -0.52 0.26 0.92
C 0.39 0.89 1.93
N 1.68 0.95 1.87
N 2.03 1.64 3.01
N 1.03 1.97 3.68
O -0.11 1.49 3.00
C -0.58 -1.27 1.08
Cl -1.15 -1.59 2.80
C 0.74 -2.01 0.89
C 0.51 -3.51 0.81
N -0.53 -3.84 -0.16
C -1.72 -3.12 0.12
O -1.55 -1.68 0.18
C 0.15 2.61 -2.07
N 0.58 1.89 -3.08
N 0.81 2.76 -4.12
C 0.51 3.96 -3.70
N 0.08 3.92 -2.41
H 0.97 0.40 -0.67
H -0.66 0.11 -1.23
H -1.52 0.63 1.10
H 1.17 -1.66 -0.05
H 1.43 -1.74 1.69
H 1.43 -4.02 0.53
H 0.19 -3.89 1.78
H -0.21 -3.64 -1.10
H -2.46 -3.27 -0.67
H -2.12 -3.45 1.08
H 0.58 4.86 -4.28
H -0.22 4.67 -1.81

### O=C(C[C@H](c1nnno1)[C@@]1(Cl)CCNCO1)c1nnc[nH]1, C10H12ClN7O3

Rotational constants (GHz): 0.443, 0.190, 0.152

33
O=C(C[C@H](c1nnno1)[C@@]1(Cl)CCNCO1)c1nnc[nH]1
O 1.83 2.06 0.75
C 1.76 0.93 1.20
C 0.76 -0.09 0.76
C -0.22 0.48 -0.26
C -1.02 1.60 0.31
N -1.63 2.54 -0.33
N -2.21 3.31 0.65
N -1.96 2.87 1.80
O -1.16 1.71 1.63
C -1.11 -0.60 -0.88
Cl -2.18 -1.28 0.45
C -2.03 -0.08 -1.99
C -2.67 -1.24 -2.74
N -1.67 -2.22 -3.17
C -0.90 -2.66 -2.06
O -0.25 -1.58 -1.34
C 2.71 0.52 2.25
N 2.79 -0.65 2.83
N 3.82 -0.58 3.74
C 4.31 0.63 3.67
N 3.66 1.36 2.74
H 1.29 -0.93 0.32
H 0.24 -0.48 1.63
H 0.34 0.91 -1.09
H -2.77 0.58 -1.57
H -1.40 0.50 -2.67
H -3.20 -0.87 -3.62
H -3.39 -1.75 -2.11
H -1.08 -1.84 -3.89
H -0.08 -3.29 -2.38
H -1.54 -3.19 -1.36
H 5.13 1.00 4.26
H 3.80 2.32 2.46

### O=C(C[C@]1(C#C[C@@H]2CCCCNC2)CC[C@H]([N+](=O)[O-])C1)C1CC1, C18H26N2O3

Rotational constants (GHz): 0.386, 0.150, 0.129

49
O=C(C[C@]1(C#C[C@@H]2CCCCNC2)CC[C@H]([N+](=O)[O-])C1)C1CC1
O -0.96 -2.15 -0.56
C -0.99 -1.95 0.64
C 0.26 -2.06 1.49
C 0.87 -0.69 1.82
C 1.08 0.08 0.58
C 1.19 0.67 -0.47
C 1.25 1.29 -1.79
C -0.09 1.95 -2.15
C -1.16 0.98 -2.67
C -1.08 0.77 -4.18
C 0.14 -0.00 -4.66
N 1.40 0.57 -4.18
C 1.69 0.21 -2.80
C 2.20 -0.84 2.59
C 2.45 0.56 3.14
C 1.06 1.15 3.41
N 0.81 1.29 4.88
O 1.00 0.30 5.58
O 0.41 2.37 5.29
C 0.05 0.15 2.82
C -2.25 -1.54 1.32
C -3.08 -0.48 0.61
C -3.55 -1.89 0.63
H 0.03 -2.57 2.42
H 0.99 -2.64 0.92
H 2.01 2.07 -1.78
H -0.45 2.47 -1.26
H 0.10 2.71 -2.91
H -2.14 1.40 -2.44
H -1.10 0.03 -2.14
H -1.97 0.23 -4.52
H -1.09 1.75 -4.67
H 0.05 -1.05 -4.34
H 0.16 0.01 -5.75
H 2.15 0.26 -4.77
H 2.76 0.05 -2.68
H 1.20 -0.73 -2.53
H 2.05 -1.55 3.40
H 3.00 -1.20 1.95
H 3.07 0.56 4.04
H 2.94 1.18 2.39
H 0.93 2.15 3.02
H -0.81 0.64 2.37
H -0.30 -0.51 3.62
H -2.24 -1.52 2.40
H -2.66 -0.11 -0.31
H -3.57 0.25 1.24
H -3.45 -2.45 -0.28
H -4.38 -2.14 1.28

### O=C(CC1(C(=O)O)CCCCC1)[C@H]1CCCc2c[nH]nc21, C16H22N2O3

Rotational constants (GHz): 0.540, 0.218, 0.182

43
O=C(CC1(C(=O)O)CCCCC1)[C@H]1CCCc2c[nH]nc21
O 0.51 1.75 1.10
C 0.61 0.55 1.26
C 1.41 -0.31 0.31
C 1.42 0.18 -1.14
C 1.98 1.59 -1.21
O 1.52 2.51 -1.83
O 3.15 1.70 -0.54
C -0.00 0.12 -1.72
C -0.07 0.31 -3.23
C 0.88 -0.63 -3.96
C 2.30 -0.47 -3.44
C 2.35 -0.74 -1.94
C -0.05 -0.16 2.44
C -0.54 0.82 3.51
C -1.85 1.51 3.12
C -3.00 0.51 3.01
C -2.56 -0.66 2.18
C -3.27 -1.65 1.54
N -2.35 -2.48 0.99
N -1.08 -2.09 1.22
C -1.21 -0.98 1.95
H 2.43 -0.33 0.71
H 1.03 -1.33 0.34
H 3.42 2.62 -0.65
H -0.41 -0.86 -1.46
H -0.62 0.87 -1.22
H 0.18 1.34 -3.48
H -1.10 0.14 -3.56
H 0.56 -1.67 -3.81
H 0.84 -0.44 -5.04
H 2.98 -1.15 -3.96
H 2.65 0.54 -3.65
H 3.37 -0.65 -1.56
H 2.03 -1.77 -1.76
H 0.70 -0.84 2.86
H -0.68 0.27 4.44
H 0.23 1.57 3.68
H -1.71 2.03 2.18
H -2.09 2.27 3.87
H -3.87 0.99 2.57
H -3.29 0.17 4.00
H -4.32 -1.84 1.45
H -2.51 -3.31 0.45

### O=C(C[C@]1(CCO)CCCO1)[C@@H]1CC[C@H]2CCC[C@H]2C1, C17H28O3

Rotational constants (GHz): 0.728, 0.161, 0.153

48
O=C(C[C@]1(CCO)CCCO1)[C@@H]1CC[C@H]2CCC[C@H]2C1
O -0.84 1.08 -1.68
C -0.12 0.60 -0.83
C 0.78 1.43 0.05
C 0.59 2.94 -0.03
C -0.81 3.43 0.33
C -1.28 3.07 1.72
O -1.66 1.69 1.74
C 1.03 3.51 -1.41
C 2.37 4.19 -1.12
C 2.19 4.60 0.33
O 1.53 3.49 0.92
C -0.05 -0.90 -0.61
C -0.39 -1.68 -1.87
C -0.29 -3.18 -1.61
C -1.24 -3.63 -0.50
C -0.93 -5.04 -0.01
C 0.26 -4.86 0.96
C 0.21 -3.39 1.42
C -1.05 -2.79 0.77
C -1.01 -1.29 0.53
H 0.66 1.10 1.08
H 1.81 1.20 -0.23
H -0.79 4.52 0.26
H -1.52 3.07 -0.40
H -0.48 3.26 2.45
H -2.14 3.69 1.98
H -2.02 1.49 2.61
H 0.30 4.23 -1.76
H 1.10 2.72 -2.16
H 2.56 5.03 -1.78
H 3.19 3.48 -1.20
H 1.58 5.50 0.41
H 3.12 4.75 0.87
H 0.97 -1.14 -0.29
H 0.28 -1.39 -2.68
H -1.40 -1.42 -2.19
H 0.74 -3.43 -1.33
H -0.50 -3.74 -2.52
H -2.26 -3.54 -0.87
H -0.71 -5.73 -0.82
H -1.79 -5.44 0.53
H 1.20 -5.08 0.45
H 0.19 -5.55 1.80
H 0.18 -3.29 2.50
H 1.10 -2.86 1.08
H -1.90 -3.01 1.43
H -0.75 -0.76 1.45
H -2.01 -0.94 0.25

### O=C(C[C@]1(CCO)CNc2cnccc2C1)[C@@H]1CCCNC1, C17H25N3O2

Rotational constants (GHz): 0.634, 0.149, 0.143

47
O=C(C[C@]1(CCO)CNc2cnccc2C1)[C@@H]1CCCNC1
O 2.19 -2.40 -0.13
C 1.13 -1.86 0.08
C 0.31 -1.34 -1.09
C 0.14 0.18 -1.24
C 1.47 0.94 -1.12
C 2.12 1.12 0.25
O 1.30 1.79 1.19
C -0.97 0.71 -0.32
N -1.09 2.15 -0.47
C -1.28 2.60 -1.79
C -1.80 3.88 -2.03
N -1.96 4.40 -3.24
C -1.58 3.64 -4.28
C -1.06 2.37 -4.14
C -0.91 1.81 -2.87
C -0.38 0.42 -2.67
C 0.60 -1.70 1.50
C 1.55 -2.30 2.53
C 0.98 -2.15 3.93
C -0.41 -2.75 4.00
N -1.27 -2.10 3.01
C -0.79 -2.33 1.65
H -0.69 -1.80 -1.06
H 0.81 -1.72 -1.98
H 1.34 1.93 -1.56
H 2.20 0.42 -1.76
H 2.40 0.17 0.69
H 3.05 1.68 0.09
H 0.70 2.36 0.70
H -1.90 0.20 -0.59
H -0.76 0.51 0.73
H -1.75 2.56 0.17
H -2.09 4.51 -1.20
H -1.71 4.08 -5.26
H -0.78 1.80 -5.02
H -1.18 -0.30 -2.89
H 0.42 0.22 -3.39
H 0.50 -0.63 1.70
H 1.71 -3.35 2.29
H 2.53 -1.82 2.45
H 1.63 -2.64 4.66
H 0.92 -1.10 4.20
H -0.85 -2.60 4.99
H -0.35 -3.84 3.83
H -2.22 -2.44 3.10
H -0.72 -3.40 1.41
H -1.50 -1.87 0.97